## Geometry (calculated, isolated molecules, Å, at the energy minimum)

### OC(O)(c1cncc(CSc2ncn[nH]2)c1)c1conn1, C11H10N6O3S

31
OC(O)(c1cncc(CSc2ncn[nH]2)c1)c1conn1 C11H10N6O3S
C -2.62 1.55 -0.87
C 0.25 0.62 -0.92
N 3.94 -2.83 0.60
C 0.60 -1.56 0.34
H 0.87 3.74 0.21
N -2.47 1.13 0.40
C -3.04 -0.50 -0.75
C 1.87 -2.22 0.77
N 3.02 -2.20 0.02
C 0.75 -0.06 0.18
H 1.71 0.19 2.09
N -3.00 0.53 -1.63
H 1.57 -3.20 2.75
H -2.14 1.66 1.19
O 0.18 -2.05 -0.91
C 2.15 -2.93 1.89
C -0.49 2.78 -1.95
O -0.33 -1.86 1.35
H -1.14 -1.37 1.17
O 3.42 -3.34 1.84
H -0.19 0.08 -1.74
C 0.84 2.66 0.18
N 1.37 2.02 1.22
H 0.12 -3.01 -0.83
C 1.31 0.69 1.22
C 0.26 2.02 -0.91
S -2.20 3.16 -1.38
H -0.05 3.76 -2.14
H -3.31 -1.51 -1.03
N -2.72 -0.19 0.50
H -0.56 2.24 -2.89

Rotational constants (GHz): 0.629, 0.194, 0.169

### CC(=O)/C(CO)=N\O, C4H7NO3

15
CC(=O)/C(CO)=N\O C4H7NO3
H 1.63 -0.85 -0.87
O -1.19 1.79 1.88
N -1.47 1.20 0.70
C -0.64 0.34 0.21
O -0.18 0.27 -2.16
H -0.34 1.21 -2.26
O 0.99 0.45 1.92
H -0.32 1.45 2.18
C 1.48 -1.10 0.18
H -2.07 0.04 -1.31
H -0.92 -1.30 -1.15
C -1.02 -0.21 -1.13
H 2.43 -1.18 0.70
H 0.96 -2.06 0.23
C 0.64 -0.05 0.85

Rotational constants (GHz): 2.582, 1.891, 1.185